Geometry and vibrations, computed (gas phase, Å, at the energy minimum)

O=C(CO)CO, C3H6O3:

12
C3H6O3
O 0.074 1.507 1.911
C 0.046 -0.210 0.232
H -1.012 -0.312 -1.606
H 0.692 1.796 -0.030
H 0.736 -0.175 -1.772
C -0.070 1.260 0.544
C -0.059 -0.665 -1.201
O 0.038 -2.055 -1.307
H 0.176 -2.383 -0.410
O 0.221 -1.016 1.123
H -1.046 1.606 0.188
H 0.204 0.646 2.327

Frequencies (harmonic, cm-1): 60, 98, 220, 350, 355, 381, 424, 478, 698, 857, 894, 1058, 1085, 1145, 1172, 1243, 1291, 1316, 1326, 1458, 1468, 1492, 1500, 1770, 3011, 3020, 3040, 3052, 3739, 3746
Zero-point energy: 59.7 kcal/mol
Entropy at 298.15 K (vibrations below 60 cm^-1 counted as 60): 336.9 J/(mol K)
Rotational constants (GHz): 9.901, 2.077, 1.754

O=C(CO)Cc1ccc(C(F)(F)F)cc1, C10H9F3O2:

24
C10H9F3O2
C -0.463 -0.808 1.100
H 0.680 2.270 1.567
H -0.580 3.464 1.872
F 1.217 -4.002 -1.952
H 0.750 4.199 -0.290
H 0.522 -1.709 -2.520
H -2.487 1.362 -0.301
F 1.162 -4.497 0.145
H -1.899 1.349 1.373
C -0.834 0.036 0.057
C 0.254 -1.972 0.849
C 0.108 3.083 1.108
C 1.428 -3.517 -0.725
H -0.741 -0.561 2.116
C -0.471 -0.295 -1.249
C -1.598 1.312 0.326
F 2.741 -3.259 -0.629
O -0.657 2.964 -1.124
C 0.247 -1.454 -1.507
H 0.532 -2.628 1.660
H -0.748 0.362 -2.062
C 0.606 -2.292 -0.456
O 0.954 4.092 0.649
C -0.726 2.502 -0.006

Frequencies (harmonic, cm-1): 8, 26, 28, 57, 97, 146, 169, 221, 264, 310, 321, 383, 402, 409, 416, 421, 502, 514, 585, 600, 632, 644, 665, 753, 766, 820, 832, 855, 862, 954, 976, 996, 1020, 1039, 1089, 1096, 1131, 1149, 1180, 1208, 1208, 1222, 1243, 1255, 1307, 1323, 1340, 1356, 1359, 1450, 1460, 1482, 1491, 1558, 1630, 1668, 1772, 2999, 3033, 3062, 3122, 3182, 3192, 3211, 3214, 3726
Zero-point energy: 110.7 kcal/mol
Entropy at 298.15 K (vibrations below 60 cm^-1 counted as 60): 492.9 J/(mol K)
Rotational constants (GHz): 1.412, 0.244, 0.244

O=C(CO)[N+](=O)[O-], C2H3NO4:

10
C2H3NO4
O 0.759 1.886 -0.539
O -0.696 0.657 1.411
C 0.502 0.519 -0.667
O -1.215 -1.954 1.393
O -0.130 -2.095 -0.496
H 1.433 -0.047 -0.731
N -0.577 -1.495 0.473
H -0.067 0.296 -1.574
C -0.285 0.018 0.505
H 0.275 2.216 0.225

Frequencies (harmonic, cm-1): 35, 67, 204, 220, 331, 388, 406, 514, 660, 768, 856, 1018, 1050, 1143, 1256, 1304, 1357, 1450, 1480, 1631, 1886, 3044, 3087, 3794
Zero-point energy: 40.0 kcal/mol
Entropy at 298.15 K (vibrations below 60 cm^-1 counted as 60): 355.4 J/(mol K)
Rotational constants (GHz): 5.669, 1.961, 1.470

O=C(COC(F)(F)F)B(O)O, C3H4BF3O4:

15
C3H4BF3O4
O -0.960 -2.485 0.008
C 0.203 0.257 -0.393
H -1.347 -3.345 0.188
B -0.932 -1.676 1.091
F 0.243 2.173 -2.367
C -0.313 -0.200 0.948
H -1.284 -1.329 2.931
F 1.626 3.311 -1.169
H -0.616 0.217 -1.115
C 1.183 2.096 -1.417
H 0.978 -0.436 -0.729
F 2.187 1.376 -1.934
O -0.280 0.513 1.934
O -1.401 -2.047 2.298
O 0.715 1.576 -0.276

Frequencies (harmonic, cm-1): 24, 47, 78, 82, 139, 187, 228, 301, 335, 407, 440, 476, 553, 587, 624, 628, 667, 669, 678, 821, 915, 977, 1013, 1033, 1072, 1152, 1191, 1269, 1271, 1326, 1380, 1442, 1484, 1495, 1739, 3042, 3089, 3791, 3850
Zero-point energy: 57.9 kcal/mol
Entropy at 298.15 K (vibrations below 60 cm^-1 counted as 60): 438.0 J/(mol K)
Rotational constants (GHz): 2.575, 0.477, 0.434

O=C(COC(F)(F)F)c1ccc(F)cc1, C9H6F4O2:

21
C9H6F4O2
O 2.297 -0.324 0.282
C -1.948 -0.332 -0.471
H 2.339 -1.694 -1.289
C -1.108 2.173 0.421
F -3.333 2.664 0.957
H -0.813 3.151 0.771
F 2.730 -0.729 2.353
F 1.242 -1.949 1.378
C 0.343 -0.975 -1.120
C -0.182 1.266 -0.077
H -3.930 0.312 0.097
H 2.155 0.022 -1.692
C -2.438 1.797 0.470
H -2.252 -1.304 -0.831
O -0.047 -1.934 -1.752
C 1.851 -0.765 -1.005
F 3.316 -2.203 0.898
C 2.393 -1.290 1.210
C -2.880 0.557 0.036
C -0.595 0.012 -0.529
H 0.860 1.546 -0.107

Frequencies (harmonic, cm-1): 26, 34, 49, 84, 102, 148, 210, 260, 299, 341, 402, 420, 434, 448, 496, 520, 538, 595, 627, 640, 661, 686, 697, 746, 832, 844, 855, 873, 968, 994, 1012, 1032, 1075, 1112, 1119, 1179, 1204, 1227, 1275, 1304, 1315, 1327, 1330, 1340, 1390, 1444, 1495, 1552, 1638, 1653, 1744, 3085, 3150, 3208, 3213, 3222, 3226
Zero-point energy: 88.2 kcal/mol
Entropy at 298.15 K (vibrations below 60 cm^-1 counted as 60): 474.9 J/(mol K)
Rotational constants (GHz): 1.145, 0.333, 0.293

O=C(COc1ccccc1)[N+](=O)[O-], C8H7NO4:

20
C8H7NO4
H -0.755 1.608 1.184
C 1.134 0.883 1.885
H 0.393 0.662 -3.033
O 0.663 3.016 2.776
C -0.597 -0.679 -0.099
H -1.261 -3.205 -2.242
H -1.408 -2.634 0.168
H -0.357 -1.548 -3.854
C -0.088 0.257 -0.989
O 1.967 0.097 1.615
O 2.762 2.454 2.589
C -0.426 -1.305 -2.804
C -0.932 -2.235 -1.898
N 1.575 2.254 2.476
H 0.257 1.227 -0.663
H -0.794 0.847 2.764
C -0.369 0.769 1.765
C -1.018 -1.928 -0.550
O -0.737 -0.474 1.253
C -0.008 -0.067 -2.344

Frequencies (harmonic, cm-1): 30, 37, 46, 82, 184, 221, 279, 305, 351, 400, 420, 465, 511, 522, 558, 622, 661, 700, 762, 768, 800, 828, 850, 900, 978, 1000, 1015, 1023, 1030, 1047, 1108, 1130, 1172, 1198, 1257, 1296, 1340, 1357, 1360, 1398, 1466, 1494, 1534, 1627, 1642, 1653, 1912, 3062, 3123, 3188, 3195, 3206, 3211, 3217
Zero-point energy: 90.8 kcal/mol
Entropy at 298.15 K (vibrations below 60 cm^-1 counted as 60): 443.1 J/(mol K)
Rotational constants (GHz): 2.090, 0.406, 0.385